## Conformers, computed (gas phase, atoms numbered as in the SMILES, hydrogens last, ±0.1 kcal/mol)

### C[C@@H](C#N)c1cc(C[C@@H](O)F)c(NO)cc1S(N)(=O)=O

conformer	shape	energy above the lowest (kcal/mol)
1	C1-C2-C5-C6 -82°; C6-C7-C8-C9 -95°; C7-C8-C9-O10 177°; C8-C9-O10-H29 -173°; C7-C12-N13-O14 140°	0.00
2	C1-C2-C5-C6 -82°; C6-C7-C8-C9 128°; C7-C8-C9-O10 -13°; C8-C9-O10-H29 59°; C7-C12-N13-O14 -67°	0.22
3	C1-C2-C5-C6 -76°; C6-C7-C8-C9 101°; C7-C8-C9-O10 177°; C8-C9-O10-H29 -176°; C7-C12-N13-O14 -163°	0.22
4	C1-C2-C5-C6 95°; C6-C7-C8-C9 101°; C7-C8-C9-O10 177°; C8-C9-O10-H29 -176°; C7-C12-N13-O14 -163°; hydrogen bond N18-H···N4 2.19 Å	0.29
5	C1-C2-C5-C6 95°; C6-C7-C8-C9 96°; C7-C8-C9-O10 -49°; C8-C9-O10-H29 49°; C7-C12-N13-O14 -140°; hydrogen bond N18-H···N4 2.20 Å	0.92

### C[C@@H](C#N)c1cc(N)ccn1

conformer	shape	energy above the lowest (kcal/mol)
1	C1-C2-C5-C6 -110°; C6-C7-N8-H17 -22°	0.00
2	C1-C2-C5-C6 163°; C6-C7-N8-H17 160°	2.20

### C[C@@H](C#N)c1ncnc(F)c1S(N)(=O)=O

conformer	shape	energy above the lowest (kcal/mol)
1	C1-C2-C5-N6 -3°; C9-C11-S12-N13 -82°; C11-S12-N13-H21 129°	0.00
2	C1-C2-C5-N6 -91°; C9-C11-S12-N13 -55°; C11-S12-N13-H21 -124°	0.97
3	C1-C2-C5-N6 91°; C9-C11-S12-N13 88°; C11-S12-N13-H21 96°; hydrogen bond N13-H···N4 2.27 Å	1.01
4	C1-C2-C5-N6 -82°; C9-C11-S12-N13 52°; C11-S12-N13-H21 -103°	1.16
5	C1-C2-C5-N6 -20°; C9-C11-S12-N13 55°; C11-S12-N13-H21 125°	2.39

### C[C@@H](/C(=C/C(F)F)n1cnnc1C(=O)O)[C@H](C(N)=O)S(C)(=O)=O

conformer	shape	energy above the lowest (kcal/mol)
1	C1-C2-C3-C4 -130°; C3-C4-C5-F6 -108°; C2-C3-N8-C9 80°; N11-C12-C13-O14 -169°; C12-C13-O15-H31 -180°; hydrogen bond N18-H···O23 2.10 Å	0.00
2	C1-C2-C3-C4 -156°; C3-C4-C5-F6 21°; C2-C3-N8-C9 97°; N11-C12-C13-O14 -177°; C12-C13-O15-H31 -1°; hydrogen bond O15-H···N11 2.10 Å; hydrogen bond N18-H···O22 2.26 Å	0.41
3	C1-C2-C3-C4 54°; C3-C4-C5-F6 143°; C2-C3-N8-C9 57°; N11-C12-C13-O14 175°; C12-C13-O15-H31 0°; hydrogen bond O15-H···N11 2.07 Å	1.55
4	C1-C2-C3-C4 81°; C3-C4-C5-F6 118°; C2-C3-N8-C9 -74°; N11-C12-C13-O14 172°; C12-C13-O15-H31 1°; hydrogen bond O15-H···N11 2.10 Å; hydrogen bond N18-H···O22 2.21 Å	3.41
5	C1-C2-C3-C4 40°; C3-C4-C5-F6 36°; C2-C3-N8-C9 -120°; N11-C12-C13-O14 -178°; C12-C13-O15-H31 -1°; hydrogen bond O15-H···N11 2.08 Å	4.67

### C[C@@H](/C(=C\C(F)F)n1cnnc1C(=O)O)[C@@H](C(N)=O)S(C)(=O)=O

conformer	shape	energy above the lowest (kcal/mol)
1	C1-C2-C3-C4 47°; C3-C4-C5-F6 34°; C2-C3-N8-C9 -125°; N11-C12-C13-O14 -176°; C12-C13-O15-H31 -1°; hydrogen bond O15-H···N11 2.07 Å; hydrogen bond N18-H···O22 2.21 Å	0.00
2	C1-C2-C3-C4 125°; C3-C4-C5-F6 78°; C2-C3-N8-C9 108°; N11-C12-C13-O14 180°; C12-C13-O15-H31 0°; hydrogen bond O15-H···N11 2.10 Å; hydrogen bond N18-H···O22 1.92 Å	0.39
3	C1-C2-C3-C4 85°; C3-C4-C5-F6 -156°; C2-C3-N8-C9 -73°; N11-C12-C13-O14 173°; C12-C13-O15-H31 1°; hydrogen bond O15-H···N11 2.08 Å	1.73
4	C1-C2-C3-C4 -171°; C3-C4-C5-F6 148°; C2-C3-N8-C9 96°; N11-C12-C13-O14 -169°; C12-C13-O15-H31 -179°; hydrogen bond N18-H···O22 2.02 Å	3.47
5	C1-C2-C3-C4 57°; C3-C4-C5-F6 102°; C2-C3-N8-C9 -128°; N11-C12-C13-O14 -174°; C12-C13-O15-H31 -1°; hydrogen bond O15-H···N11 2.07 Å	4.52

### C[C@@H](/C(=C\C(F)F)n1cnnc1C(=O)O)[C@H](C(N)=O)S(C)(=O)=O

conformer	shape	energy above the lowest (kcal/mol)
1	C1-C2-C3-C4 -171°; C3-C4-C5-F6 145°; C2-C3-N8-C9 103°; N11-C12-C13-O14 -176°; C12-C13-O15-H31 0°; hydrogen bond O15-H···N11 2.13 Å; hydrogen bond N18-H···O23 1.98 Å	0.00
2	C1-C2-C3-C4 46°; C3-C4-C5-F6 129°; C2-C3-N8-C9 -125°; N11-C12-C13-O14 -174°; C12-C13-O15-H31 -1°; hydrogen bond O15-H···N11 2.08 Å; hydrogen bond N18-H···O23 1.98 Å	0.28
3	C1-C2-C3-C4 -99°; C3-C4-C5-F6 64°; C2-C3-N8-C9 -50°; N11-C12-C13-O14 -168°; C12-C13-O15-H31 -3°; hydrogen bond O15-H···N11 2.04 Å; hydrogen bond N18-H···O23 1.97 Å	2.56
4	C1-C2-C3-C4 67°; C3-C4-C5-F6 -146°; C2-C3-N8-C9 56°; N11-C12-C13-O14 176°; C12-C13-O15-H31 0°; hydrogen bond O15-H···N11 2.06 Å	3.03
5	C1-C2-C3-C4 47°; C3-C4-C5-F6 -84°; C2-C3-N8-C9 -117°; N11-C12-C13-O14 -177°; C12-C13-O15-H31 -1°; hydrogen bond O15-H···N11 2.11 Å; hydrogen bond N18-H···O22 2.29 Å	3.32